Geometry (calculated, gas phase, Å, at the energy minimum)

O=[N+]([O-])c1cccc(OCCl)c1, C7H6ClNO3:

Rotational constants (GHz): 1.239, 0.549, 0.400

18
C7H6ClNO3
O 0.014 1.763 1.392
C 0.315 -0.386 0.287
O 1.178 -2.920 0.058
C -0.199 0.901 0.350
C -1.280 0.611 -1.781
C 0.724 1.302 2.489
H -1.371 2.410 -0.599
H -0.989 -1.324 -2.716
N 0.539 -2.514 -0.901
O 0.312 -3.160 -1.912
C -0.001 -1.147 -0.832
H -1.897 1.006 -2.575
C -0.783 -0.686 -1.872
H 0.957 -0.807 1.041
H 0.585 2.029 3.278
C -0.993 1.402 -0.681
H 0.405 0.310 2.798
Cl 2.485 1.209 2.178

OCCOc1cccc(Cl)c1, C8H9ClO2:

Rotational constants (GHz): 1.879, 0.457, 0.378

20
C8H9ClO2
H -2.145 -0.016 2.495
H 3.644 1.168 0.712
H -1.536 -1.543 -0.654
O -2.978 -0.308 2.117
H -0.436 0.100 -1.865
H 3.548 1.639 -1.729
C 0.508 0.069 0.085
C -2.673 -1.297 1.157
C 1.550 0.891 -1.905
C -1.716 -0.784 0.112
C 2.707 1.201 -1.214
H -2.115 0.119 -0.354
C 0.441 0.325 -1.281
H -3.612 -1.575 0.681
Cl 1.462 1.214 -3.605
H -2.248 -2.188 1.629
C 2.750 0.933 0.153
C 1.665 0.373 0.804
O -0.508 -0.483 0.799
H 1.691 0.162 1.863

OCCOc1cccc(F)c1, C8H9FO2:

Rotational constants (GHz): 2.484, 0.547, 0.463

20
C8H9FO2
H 3.838 -0.046 -1.090
C 3.084 0.535 -0.562
H -3.287 1.159 1.733
H 1.910 -1.199 -0.067
H 3.421 0.684 0.467
C 1.784 -0.228 -0.554
C -0.853 -1.086 -0.261
C -3.078 -0.668 0.633
C -2.610 0.529 1.175
H 1.425 -0.374 -1.575
C -2.180 -1.441 -0.070
H -0.212 -1.745 -0.824
C -1.294 0.923 1.012
H -0.925 1.845 1.434
O 0.861 0.570 0.176
C -0.414 0.114 0.290
F -2.595 -2.602 -0.604
H 2.260 2.258 -0.815
O 2.965 1.766 -1.243
H -4.101 -0.992 0.746

OCCOc1cccc(S)c1, C8H10O2S:

Rotational constants (GHz): 1.860, 0.464, 0.382

21
C8H10O2S
C -0.550 0.034 1.030
O -0.562 -0.288 -3.821
H -1.876 1.213 -3.522
C 1.750 -0.435 0.449
S -1.620 -0.221 3.493
H 2.994 -1.107 2.049
H -1.320 1.599 -1.148
C 0.996 -0.738 2.726
H -1.546 0.352 0.761
C -1.002 0.683 -1.653
H 1.206 -1.016 3.749
H 2.523 -0.469 -0.304
H -1.711 -0.120 -1.434
O 0.300 0.308 -1.224
C -0.277 -0.325 2.354
H 0.258 -0.605 -3.433
C 2.001 -0.788 1.764
C 0.467 -0.024 0.085
H -0.183 1.695 -3.344
H -0.943 -0.649 4.563
C -0.906 0.901 -3.141